Computed conformers of C#Cc1cccc(CC2CCC2)c1 (isolated molecules, atoms numbered as in the SMILES, hydrogens last, ±0.4 kJ/mol)

| conformer | shape | ΔE (kJ/mol) |
| --- | --- | --- |
| 1 | C6-C7-C8-C9 84°; C7-C8-C9-C10 69° | 0.00 |
| 2 | C6-C7-C8-C9 94°; C7-C8-C9-C10 -174° | 0.10 |
| 3 | C6-C7-C8-C9 89°; C7-C8-C9-C10 54° | 1.79 |
| 4 | C6-C7-C8-C9 78°; C7-C8-C9-C10 74° | 3.03 |
| 5 | C6-C7-C8-C9 101°; C7-C8-C9-C10 -72° | 3.14 |